**Conformers, calculated (isolated molecules, atoms numbered as in the SMILES, hydrogens last, machine-learned potential, ±0.1 kcal/mol)**

O=C(O)COCOCCl

| conformer | shape | ΔE (kcal/mol) |
| --- | --- | --- |
| 1 | O1-C2-O3-H10 0°; O1-C2-C4-O5 179°; C2-C4-O5-C6 80°; C4-O5-C6-O7 69°; O5-C6-O7-C8 65° | 0.00 |
| 2 | O1-C2-O3-H10 180°; O1-C2-C4-O5 178°; C2-C4-O5-C6 177°; C4-O5-C6-O7 67°; O5-C6-O7-C8 66°; hydrogen bond O3-H···O5 1.94 Å | 0.08 |
| 3 | O1-C2-O3-H10 -1°; O1-C2-C4-O5 152°; C2-C4-O5-C6 141°; C4-O5-C6-O7 -68°; O5-C6-O7-C8 -64° | 0.62 |
| 4 | O1-C2-O3-H10 -179°; O1-C2-C4-O5 -164°; C2-C4-O5-C6 102°; C4-O5-C6-O7 -63°; O5-C6-O7-C8 -81°; hydrogen bond O3-H···O5 2.02 Å | 1.43 |
| 5 | O1-C2-O3-H10 -2°; O1-C2-C4-O5 167°; C2-C4-O5-C6 -76°; C4-O5-C6-O7 162°; O5-C6-O7-C8 -69° | 1.73 |

C=C/C=C(\CO)C(=O)C(F)F

| conformer | shape | ΔE (kcal/mol) |
| --- | --- | --- |
| 1 | C1-C2-C3-C4 -179°; C3-C4-C5-O6 -115°; C4-C5-O6-H18 -67°; C3-C4-C7-O8 176°; C4-C7-C9-F10 -57°; hydrogen bond O6-H···O8 2.22 Å | 0.00 |
| 2 | C1-C2-C3-C4 179°; C3-C4-C5-O6 115°; C4-C5-O6-H18 68°; C3-C4-C7-O8 -176°; C4-C7-C9-F10 62°; hydrogen bond O6-H···O8 2.20 Å | 1.76 |
| 3 | C1-C2-C3-C4 179°; C3-C4-C5-O6 89°; C4-C5-O6-H18 144°; C3-C4-C7-O8 180°; C4-C7-C9-F10 -58° | 2.46 |
| 4 | C1-C2-C3-C4 -43°; C3-C4-C5-O6 -127°; C4-C5-O6-H18 -66°; C3-C4-C7-O8 -175°; C4-C7-C9-F10 58°; hydrogen bond O6-H···O8 2.10 Å | 3.55 |
| 5 | C1-C2-C3-C4 -177°; C3-C4-C5-O6 -133°; C4-C5-O6-H18 -172°; C3-C4-C7-O8 16°; C4-C7-C9-F10 45° | 4.03 |

CN[C@H]1CCC[C@@H](NC(C)=O)C1

| conformer | shape | ΔE (kcal/mol) |
| --- | --- | --- |
| 1 | C1-N2-C3-C4 164°; C6-C7-N8-C9 -82°; C7-N8-C9-C10 177°; N2 on C3 equatorial; N8 on C7 equatorial | 0.00 |
| 2 | C1-N2-C3-C4 166°; C6-C7-N8-C9 -157°; C7-N8-C9-C10 -175°; N2 on C3 equatorial; N8 on C7 equatorial | 0.08 |
| 3 | C1-N2-C3-C4 65°; C6-C7-N8-C9 -78°; C7-N8-C9-C10 178°; N2 on C3 equatorial; N8 on C7 equatorial | 0.70 |
| 4 | C1-N2-C3-C4 173°; C6-C7-N8-C9 -79°; C7-N8-C9-C10 177°; N2 on C3 equatorial; N8 on C7 equatorial | 0.80 |
| 5 | C1-N2-C3-C4 64°; C6-C7-N8-C9 -153°; C7-N8-C9-C10 -176°; N2 on C3 equatorial; N8 on C7 equatorial | 1.12 |

CC(=O)[C@H](CO)CS

| conformer | shape | ΔE (kcal/mol) |
| --- | --- | --- |
| 1 | C1-C2-C4-C5 -49°; C2-C4-C5-O6 -45°; C4-C5-O6-H15 -61°; C2-C4-C7-S8 71°; C4-C7-S8-H18 -69° | 0.00 |
| 2 | C1-C2-C4-C5 -177°; C2-C4-C5-O6 -61°; C4-C5-O6-H15 66°; C2-C4-C7-S8 49°; C4-C7-S8-H18 55°; hydrogen bond O6-H···O3 2.11 Å | 0.79 |
| 3 | C1-C2-C4-C5 -103°; C2-C4-C5-O6 62°; C4-C5-O6-H15 -174°; C2-C4-C7-S8 -62°; C4-C7-S8-H18 74° | 1.66 |
| 4 | C1-C2-C4-C5 -123°; C2-C4-C5-O6 -68°; C4-C5-O6-H15 49°; C2-C4-C7-S8 -68°; C4-C7-S8-H18 164°; hydrogen bond O6-H···O3 2.03 Å | 1.84 |
| 5 | C1-C2-C4-C5 -45°; C2-C4-C5-O6 -56°; C4-C5-O6-H15 -169°; C2-C4-C7-S8 -171°; C4-C7-S8-H18 71° | 2.82 |

C=C[C@H](N/C=C/C(C)C)C1CC1

| conformer | shape | ΔE (kcal/mol) |
| --- | --- | --- |
| 1 | C1-C2-C3-N4 -134°; C2-C3-N4-C5 79°; C3-N4-C5-C6 -13°; C5-C6-C7-C8 117°; C2-C3-C10-C11 -157° | 0.00 |
| 2 | C1-C2-C3-N4 13°; C2-C3-N4-C5 67°; C3-N4-C5-C6 9°; C5-C6-C7-C8 -115°; C2-C3-C10-C11 -22° | 0.94 |
| 3 | C1-C2-C3-N4 -119°; C2-C3-N4-C5 177°; C3-N4-C5-C6 -139°; C5-C6-C7-C8 -4°; C2-C3-C10-C11 -146° | 1.46 |
| 4 | C1-C2-C3-N4 133°; C2-C3-N4-C5 -65°; C3-N4-C5-C6 -141°; C5-C6-C7-C8 -127°; C2-C3-C10-C11 -155° | 1.59 |
| 5 | C1-C2-C3-N4 -13°; C2-C3-N4-C5 -73°; C3-N4-C5-C6 -143°; C5-C6-C7-C8 115°; C2-C3-C10-C11 -153° | 1.96 |

C=C[C@H](N/C=C\C(C)C)C1CC1

| conformer | shape | ΔE (kcal/mol) |
| --- | --- | --- |
| 1 | C1-C2-C3-N4 134°; C2-C3-N4-C5 -63°; C3-N4-C5-C6 -142°; C5-C6-C7-C8 152°; C2-C3-C10-C11 -156° | 0.00 |
| 2 | C1-C2-C3-N4 -113°; C2-C3-N4-C5 77°; C3-N4-C5-C6 -144°; C5-C6-C7-C8 155°; C2-C3-C10-C11 94° | 0.63 |
| 3 | C1-C2-C3-N4 4°; C2-C3-N4-C5 -75°; C3-N4-C5-C6 149°; C5-C6-C7-C8 82°; C2-C3-C10-C11 -161° | 0.82 |
| 4 | C1-C2-C3-N4 -127°; C2-C3-N4-C5 -69°; C3-N4-C5-C6 144°; C5-C6-C7-C8 -153°; C2-C3-C10-C11 -45° | 0.92 |
| 5 | C1-C2-C3-N4 -124°; C2-C3-N4-C5 67°; C3-N4-C5-C6 150°; C5-C6-C7-C8 -18°; C2-C3-C10-C11 -87° | 1.75 |